Geometry and vibrations, calculated (isolated molecules, Å, at the energy minimum)

C1CSCS[C@H](C[C@H]2CC[C@]34CCCC[C@@H]3NCOCC[C@@H]4N2)C1, C19H34N2OS2:

Frequencies (harmonic, cm-1): 23, 33, 36, 74, 83, 97, 114, 118, 140, 180, 187, 200, 216, 223, 252, 270, 279, 287, 291, 303, 318, 329, 343, 357, 367, 388, 390, 426, 434, 446, 457, 490, 504, 517, 525, 544, 560, 596, 649, 654, 670, 685, 712, 718, 769, 777, 802, 815, 822, 840, 859, 862, 866, 874, 885, 921, 931, 949, 956, 973, 982, 988, 997, 1026, 1038, 1041, 1055, 1059, 1070, 1078, 1082, 1093, 1101, 1109, 1118, 1128, 1137, 1142, 1153, 1159, 1170, 1178, 1184, 1196, 1208, 1221, 1222, 1230, 1245, 1248, 1257, 1267, 1271, 1290, 1302, 1308, 1320, 1324, 1329, 1333, 1336, 1348, 1357, 1359, 1368, 1372, 1376, 1381, 1383, 1389, 1393, 1395, 1395, 1398, 1407, 1410, 1419, 1436, 1455, 1469, 1475, 1477, 1484, 1487, 1488, 1491, 1493, 1497, 1500, 1503, 1505, 1509, 1510, 1518, 2941, 2948, 2970, 2981, 2991, 3001, 3008, 3010, 3013, 3018, 3022, 3029, 3032, 3036, 3039, 3046, 3053, 3062, 3065, 3072, 3072, 3075, 3079, 3082, 3086, 3088, 3094, 3099, 3112, 3119, 3119, 3126, 3509, 3601
Zero-point energy: 1372 kJ/mol
Entropy at 298.15 K (vibrations below 60 cm^-1 counted as 60): 651.7 J/(mol K)
Rotational constants (GHz): 0.386, 0.101, 0.089

58
C1CSCS[C@H](C[C@H]2CC[C@]34CCCC[C@@H]3NCOCC[C@@H]4N2)C1
C 0.050 0.857 -4.452
C 1.039 -1.359 5.212
H 0.278 -1.960 -0.857
H -0.994 0.544 -4.556
C -1.418 0.194 -1.770
C -1.767 0.604 2.051
H -1.069 -1.726 5.435
H -0.185 -2.971 4.594
C -0.960 0.180 3.280
N 0.153 0.672 0.537
H -0.156 -1.537 -4.085
O 2.110 -2.740 -2.363
C -0.764 -1.334 3.350
C -0.592 0.732 6.065
H -2.020 0.589 -2.590
H 2.576 -1.417 -3.844
H 1.218 2.453 -1.909
H 0.729 0.459 1.343
S 1.104 0.424 5.580
H 1.166 2.689 -4.417
H -0.390 3.959 -3.008
C 1.737 -2.060 -3.539
H 2.981 -2.451 -0.595
S -1.831 0.868 4.717
H -1.833 1.694 2.028
H 1.278 -1.537 0.517
C 2.374 -1.866 -1.284
H -0.239 2.591 -0.960
H -1.184 -0.976 0.721
C 0.118 2.375 -4.384
H 0.575 0.488 -5.336
C 0.649 0.156 -3.228
H 1.594 -2.841 -4.282
C -2.048 0.587 -0.438
H -2.167 1.671 -0.374
H 1.719 0.405 -3.196
H -1.582 2.681 -3.098
H 0.008 0.680 3.266
H -0.912 -0.029 6.774
C -0.291 -1.887 4.688
H 1.805 0.669 -0.692
H 1.306 -1.900 6.119
H -0.052 -1.622 2.569
H -3.044 0.145 -0.354
H -0.582 1.693 6.575
H -1.713 -1.817 3.102
H -0.372 2.811 -5.255
H 1.833 -1.523 4.482
C 0.151 2.202 -1.897
H 2.992 -1.026 -1.631
C 0.038 0.663 -1.899
C 1.124 -1.350 -0.551
H -2.785 0.213 2.139
C -1.187 0.125 0.727
H -1.435 -0.894 -1.870
C -0.507 2.878 -3.091
C 0.833 0.162 -0.665
N 0.538 -1.288 -3.401

C1CSCS[C@H](C[C@H]2CC[C@@]34CCCC[C@@H]3NCOCC[C@H]4N2)C1, C19H34N2OS2:

Frequencies (harmonic, cm-1): 20, 28, 35, 65, 95, 112, 132, 147, 160, 169, 186, 194, 201, 222, 230, 250, 261, 275, 293, 305, 322, 333, 360, 369, 388, 389, 407, 419, 438, 457, 473, 490, 501, 512, 546, 568, 601, 621, 655, 661, 693, 719, 730, 748, 770, 786, 802, 811, 814, 823, 853, 855, 863, 874, 886, 906, 918, 924, 939, 959, 980, 988, 999, 1014, 1025, 1040, 1050, 1052, 1059, 1077, 1084, 1098, 1102, 1116, 1126, 1133, 1142, 1151, 1156, 1159, 1183, 1189, 1196, 1198, 1202, 1214, 1219, 1234, 1240, 1247, 1264, 1273, 1280, 1290, 1300, 1308, 1313, 1318, 1322, 1325, 1342, 1351, 1356, 1362, 1370, 1375, 1375, 1380, 1382, 1387, 1390, 1396, 1399, 1402, 1410, 1418, 1430, 1432, 1442, 1469, 1478, 1481, 1481, 1485, 1487, 1489, 1490, 1496, 1500, 1505, 1511, 1514, 1517, 1523, 2875, 2885, 2966, 2992, 3005, 3008, 3009, 3012, 3012, 3018, 3026, 3026, 3028, 3032, 3038, 3039, 3042, 3050, 3053, 3069, 3069, 3070, 3072, 3081, 3082, 3086, 3086, 3092, 3102, 3111, 3120, 3143, 3500, 3550
Zero-point energy: 1372 kJ/mol
Entropy at 298.15 K (vibrations below 60 cm^-1 counted as 60): 645.9 J/(mol K)
Rotational constants (GHz): 0.382, 0.113, 0.108

58
C1CSCS[C@H](C[C@H]2CC[C@@]34CCCC[C@@H]3NCOCC[C@H]4N2)C1
C 2.924 1.144 0.924
H -1.422 1.679 2.193
H -3.030 -4.449 0.364
H -1.801 0.290 -1.689
H -2.426 1.948 -0.005
H -4.020 -3.261 3.980
C 0.296 1.000 -2.851
H -0.639 -3.337 1.837
H -0.851 -1.601 -0.045
H -3.574 -0.256 -0.278
H -0.392 -3.865 0.190
H 1.016 -0.714 -3.929
H 1.233 1.482 -3.107
C -1.153 -3.509 0.888
O 0.922 -1.283 -1.952
H 1.308 -0.136 0.287
H 4.400 2.687 1.238
C 2.780 3.516 0.065
H -1.768 -5.589 0.813
C -0.899 1.294 1.314
C 0.898 1.862 -0.429
H -0.406 3.237 0.568
H -3.651 0.488 1.305
H 2.227 2.771 -1.863
S -4.014 -2.118 1.910
S -2.864 -4.862 2.708
C 3.708 2.370 0.457
N -1.154 0.550 -0.954
H 2.490 -1.826 -0.885
C 1.723 3.055 -0.938
C 0.123 2.312 0.827
C -2.976 -0.012 0.607
H -0.573 -0.946 -3.208
C -3.289 -3.167 3.179
H 3.361 4.331 -0.368
H -1.910 -1.077 2.146
H 2.441 1.361 1.877
C -1.689 -2.196 0.319
H -2.415 -2.652 3.577
C -1.898 1.000 0.209
H -0.438 1.319 -3.599
C -2.504 -1.317 1.260
H -0.398 0.370 1.609
C 1.879 0.708 -0.109
H 4.327 2.110 -0.408
N 2.562 0.257 -1.332
H 2.301 3.922 0.959
H 0.802 2.568 1.636
H 2.894 -1.362 -2.564
C 2.281 -1.110 -1.689
C -0.186 1.506 -1.483
H -0.678 2.479 -1.672
C -2.199 -4.616 1.048
H 3.601 0.306 1.105
H 1.048 3.881 -1.177
H -2.302 -2.417 -0.562
C 0.414 -0.521 -3.033
H 3.560 0.397 -1.272